# Computed tautomeric equilibria (gas phase, 298.15 K, machine-learned potential, ±3 kJ/mol)

tautomer A	tautomer B	ΔH (A to B) (kJ/mol)	ΔG (A to B) (kJ/mol)
COCC=Cc1cccc(C(N)=O)c1	COCC=Cc1cccc(C(=N)O)c1	48	49
O=C(CC1CC1)Nc1cccc(S)c1	OC(=CC1CC1)N=C1CC=CC(=S)C1	204	205
O=C(CC1CC1)Nc1cccc(S)c1	OC(=CC1CC1)N=C1C=CCC(=S)C1	205	207
O=C(CC1CC1)Nc1cccc(S)c1	O=C(CC1CC1)N=C1C=CC=C(S)C1	128	126
O=C(CC1CC1)Nc1cccc(S)c1	OC(CC1CC1)=Nc1cccc(S)c1	46	46